## Enthalpies of homolysis (calculated, gas phase, 298.15 K, machine-learned potential, ±2 kJ/mol)

### CC(=O)Oc1c[nH]c(Cc2ccccc2)n1

| bond | radicals formed | enthalpy of homolysis (kJ/mol) |
| --- | --- | --- |
| C-C | methyl radical ([CH3]) + O=[C]Oc1c[nH]c(Cc2ccccc2)n1 | 395.3 |
| C-O | acetyl radical (C[C]=O) + [O]c1c[nH]c(Cc2ccccc2)n1 | 292.9 |
| C-O | CC([O])=O + [c]1c[nH]c(Cc2ccccc2)n1 | 441.9 |
| C-C | CC(=O)Oc1c[nH][c]n1 + benzyl radical ([CH2]c1ccccc1) | 413.9 |
| C-C | [CH2]c1nc(OC(C)=O)c[nH]1 + phenyl radical ([c]1ccccc1) | 380.7 |
| C-H | [CH2]C(=O)Oc1c[nH]c(Cc2ccccc2)n1 + hydrogen atom ([H]) | 409.9 |
| C-H | CC(=O)Oc1[c][nH]c(Cc2ccccc2)n1 + hydrogen atom ([H]) | 509.3 |
| N-H | CC(=O)OC1=C[N]C(Cc2ccccc2)=N1 + hydrogen atom ([H]) | 381.0 |
| C-H | CC(=O)Oc1c[nH]c([CH]c2ccccc2)n1 + hydrogen atom ([H]) | 344.5 |
| C-H | CC(=O)Oc1c[nH]c(Cc2[c]cccc2)n1 + hydrogen atom ([H]) | 471.6 |
| C-H | CC(=O)Oc1c[nH]c(Cc2c[c]ccc2)n1 + hydrogen atom ([H]) | 471.7 |
| C-H | CC(=O)Oc1c[nH]c(Cc2cc[c]cc2)n1 + hydrogen atom ([H]) | 472.9 |

### CC(=O)Oc1c[nH]c(N(C)C)n1

| bond | radicals formed | enthalpy of homolysis (kJ/mol) |
| --- | --- | --- |
| C-C | methyl radical ([CH3]) + CN(C)c1nc(O[C]=O)c[nH]1 | 394.0 |
| C-O | acetyl radical (C[C]=O) + CN(C)c1nc([O])c[nH]1 | 274.2 |
| C-O | CC([O])=O + CN(C)c1n[c]c[nH]1 | 443.2 |
| C-N | CC(=O)Oc1c[nH][c]n1 + C[N]C | 431.5 |
| C-N | C[N]c1nc(OC(C)=O)c[nH]1 + methyl radical ([CH3]) | 267.5 |
| C-H | [CH2]C(=O)Oc1c[nH]c(N(C)C)n1 + hydrogen atom ([H]) | 409.4 |
| C-H | CC(=O)Oc1[c][nH]c(N(C)C)n1 + hydrogen atom ([H]) | 489.5 |
| N-H | CC(=O)OC1=C[N]C(N(C)C)=N1 + hydrogen atom ([H]) | 312.2 |
| C-H | [CH2]N(C)c1nc(OC(C)=O)c[nH]1 + hydrogen atom ([H]) | 381.4 |

### CC(=O)Oc1c[nH]c(N)n1

| bond | radicals formed | enthalpy of homolysis (kJ/mol) |
| --- | --- | --- |
| C-C | methyl radical ([CH3]) + Nc1nc(O[C]=O)c[nH]1 | 395.5 |
| C-O | acetyl radical (C[C]=O) + Nc1nc([O])c[nH]1 | 277.4 |
| C-O | CC([O])=O + Nc1n[c]c[nH]1 | 442.7 |
| C-N | CC(=O)Oc1c[nH][c]n1 + amino radical ([NH2]) | 463.3 |
| C-H | [CH2]C(=O)Oc1c[nH]c(N)n1 + hydrogen atom ([H]) | 409.7 |
| C-H | CC(=O)Oc1[c][nH]c(N)n1 + hydrogen atom ([H]) | 497.2 |
| N-H | CC(=O)OC1=C[N]C(N)=N1 + hydrogen atom ([H]) | 326.4 |
| N-H | CC(=O)Oc1c[nH]c([NH])n1 + hydrogen atom ([H]) | 346.0 |

### CC(=O)Oc1c[nH]c(O)n1

| bond | radicals formed | enthalpy of homolysis (kJ/mol) |
| --- | --- | --- |
| C-C | methyl radical ([CH3]) + O=[C]Oc1c[nH]c(O)n1 | 396.8 |
| C-O | acetyl radical (C[C]=O) + [O]c1c[nH]c(O)n1 | 278.4 |
| C-O | CC([O])=O + Oc1n[c]c[nH]1 | 443.1 |
| C-O | CC(=O)Oc1c[nH][c]n1 + hydroxyl radical ([OH]) | 500.9 |
| C-H | [CH2]C(=O)Oc1c[nH]c(O)n1 + hydrogen atom ([H]) | 409.9 |
| C-H | CC(=O)Oc1[c][nH]c(O)n1 + hydrogen atom ([H]) | 508.6 |
| N-H | CC(=O)OC1=C[N]C(O)=N1 + hydrogen atom ([H]) | 352.6 |
| O-H | CC(=O)Oc1c[nH]c([O])n1 + hydrogen atom ([H]) | 317.3 |

### CC(=O)Oc1c[nH]c(OC(C)=O)n1

| bond | radicals formed | enthalpy of homolysis (kJ/mol) |
| --- | --- | --- |
| C-C | methyl radical ([CH3]) + CC(=O)Oc1nc(O[C]=O)c[nH]1 | 397.1 |
| C-O | acetyl radical (C[C]=O) + CC(=O)Oc1nc([O])c[nH]1 | 290.6 |
| C-O | CC([O])=O + CC(=O)Oc1n[c]c[nH]1 | 442.7 |
| C-O | CC(=O)Oc1c[nH][c]n1 + CC([O])=O | 445.8 |
| C-O | CC(=O)Oc1c[nH]c([O])n1 + acetyl radical (C[C]=O) | 262.4 |
| C-C | CC(=O)Oc1c[nH]c(O[C]=O)n1 + methyl radical ([CH3]) | 404.1 |
| C-H | [CH2]C(=O)Oc1c[nH]c(OC(C)=O)n1 + hydrogen atom ([H]) | 410.1 |
| C-H | CC(=O)Oc1[c][nH]c(OC(C)=O)n1 + hydrogen atom ([H]) | 510.0 |
| N-H | CC(=O)OC1=C[N]C(OC(C)=O)=N1 + hydrogen atom ([H]) | 378.2 |
| C-H | [CH2]C(=O)Oc1nc(OC(C)=O)c[nH]1 + hydrogen atom ([H]) | 410.0 |

### CC(=O)Oc1c[nH]c(S(C)(=O)=O)n1

| bond | radicals formed | enthalpy of homolysis (kJ/mol) |
| --- | --- | --- |
| C-C | methyl radical ([CH3]) + CS(=O)(=O)c1nc(O[C]=O)c[nH]1 | 401.4 |
| C-O | acetyl radical (C[C]=O) + CS(=O)(=O)c1nc([O])c[nH]1 | 306.6 |
| C-O | CC([O])=O + CS(=O)(=O)c1n[c]c[nH]1 | 442.4 |
| C-S | CC(=O)Oc1c[nH][c]n1 + C[S](=O)=O | 357.9 |
| C-S | CC(=O)Oc1c[nH]c([S](=O)=O)n1 + methyl radical ([CH3]) | 310.6 |
| C-H | [CH2]C(=O)Oc1c[nH]c(S(C)(=O)=O)n1 + hydrogen atom ([H]) | 410.9 |
| C-H | CC(=O)Oc1[c][nH]c(S(C)(=O)=O)n1 + hydrogen atom ([H]) | 510.0 |
| N-H | CC(=O)OC1=C[N]C(S(C)(=O)=O)=N1 + hydrogen atom ([H]) | 405.0 |
| C-H | [CH2]S(=O)(=O)c1nc(OC(C)=O)c[nH]1 + hydrogen atom ([H]) | 437.2 |